## Heats of reaction, calculated (isolated molecules, 298.15 K, from a machine-learned potential, ±4 kJ/mol)

reaction	heat of reaction (kJ/mol)	Gibbs energy of reaction (kJ/mol)
SCOc1cccc(S)c1 + ClCl -> Sc1cccc(OC(S)Cl)c1 + Cl	-115.1	-112.4
SCOc1cccc(S)c1 + ClCl -> SCOc1cc(S)ccc1Cl + Cl	-108.7	-108.9
SCOc1cccc(S)c1 + O[N+](=O)[O-] -> O=[N+]([O-])c1cc(S)cc(OCS)c1 + O	-124.9	-118.6
SCOc1cccc(S)c1 + O[N+](=O)[O-] -> O=[N+]([O-])c1ccc(S)cc1OCS + O	-102.8	-97.2
SCOc1cccc(S)c1 + ClCl -> SCOc1ccc(Cl)c(S)c1 + Cl	-121.2	-118.3
Sc1cccc(OCBr)c1 + N -> NCOc1cccc(S)c1 + Br	-4.2	-4.4
Sc1cccc(OCBr)c1 + ClCl -> Sc1cccc(OC(Cl)Br)c1 + Cl	-105.2	-103.1
Sc1cccc(OCBr)c1 + ClCl -> Sc1ccc(Cl)c(OCBr)c1 + Cl	-111.2	-110.3
Sc1cccc(OCBr)c1 + O[N+](=O)[O-] -> O=[N+]([O-])c1ccc(OCBr)cc1S + O	-115.1	-106.6
Sc1cccc(OCBr)c1 + O[N+](=O)[O-] -> O=[N+]([O-])c1c(S)cccc1OCBr + O	-95.2	-88.3
Sc1cccc(OCBr)c1 + Cl -> Sc1cccc(OCCl)c1 + Br	6.9	6.3
Sc1cccc(OCBr)c1 + ClCl -> Sc1cccc(OCBr)c1Cl + Cl	-111.3	-109.4
Sc1cccc(OCC2CC2)c1 + C -> CC1CC1 + COc1cccc(S)c1	23.8	15.3
Sc1cccc(OCC2CC2)c1 + ClCl -> Sc1cccc(OC(Cl)C2CC2)c1 + Cl	-134.3	-130.1
Sc1cccc(OCC2CC2)c1 + O[N+](=O)[O-] -> O=[N+]([O-])c1ccc(OCC2CC2)cc1S + O	-120.3	-110.6
Sc1cccc(OCC2CC2)c1 + [H][H] -> CCCCOc1cccc(S)c1	-152.7	-120.1
Sc1cccc(OCC2CC2)c1 + ClCl -> Sc1cccc(OCC2CC2Cl)c1 + Cl	-115.8	-111.9
Sc1cccc(OCC2CC2)c1 + ClCl -> Sc1cc(OCC2CC2)ccc1Cl + Cl	-122.0	-118.2
Sc1cccc(OCC2CC2)c1 + O[N+](=O)[O-] -> O=[N+]([O-])c1cc(S)cc(OCC2CC2)c1 + O	-127.1	-120.0
Sc1cccc(OCC2CC2)c1 + ClCl -> Sc1cccc(OCC2CC2)c1Cl + Cl	-116.5	-112.0
Sc1cccc(OCCc2ccccc2)c1 + C -> CCOc1cccc(S)c1 + Cc1ccccc1	11.2	-3.7
Sc1cccc(OCCc2ccccc2)c1 + C -> CCc1ccccc1 + COc1cccc(S)c1	25.0	12.4
Sc1cccc(OCCc2ccccc2)c1 + O[N+](=O)[O-] -> O=[N+]([O-])c1ccc(OCCc2ccccc2)cc1S + O	-119.9	-110.3
Sc1cccc(OCCc2ccccc2)c1 + ClCl -> Sc1cccc(OCC(Cl)c2ccccc2)c1 + Cl	-118.5	-113.3
Sc1cccc(OCCc2ccccc2)c1 + ClCl -> Sc1cccc(OCCc2ccccc2Cl)c1 + Cl	-124.8	-120.7
Sc1cccc(OCCc2ccccc2)c1 + O[N+](=O)[O-] -> O=[N+]([O-])c1ccc(CCOc2cccc(S)c2)cc1 + O	-128.5	-120.6
Sc1cccc(OCCc2ccccc2)c1 + ClCl -> Sc1cc(OCCc2ccccc2)ccc1Cl + Cl	-121.9	-118.3
Sc1cccc(OCCc2ccccc2)c1 + ClCl -> Sc1cccc(OC(Cl)Cc2ccccc2)c1 + Cl	-133.7	-130.1
Sc1cccc(OCCl)c1 + ClCl -> Sc1cc(Cl)cc(OCCl)c1 + Cl	-120.5	-118.8
Sc1cccc(OCCl)c1 + O -> OCOc1cccc(S)c1 + Cl	-0.4	0.7
Sc1cccc(OCCl)c1 + O[N+](=O)[O-] -> O=[N+]([O-])c1ccc(S)cc1OCCl + O	-103.2	-97.5
Sc1cccc(OCCl)c1 + ClCl -> Sc1cccc(OCCl)c1Cl + Cl	-111.5	-109.8
Sc1cccc(OCCl)c1 + O[N+](=O)[O-] -> O=[N+]([O-])c1cc(S)cc(OCCl)c1 + O	-123.0	-117.1
Sc1cccc(OCCl)c1 + ClCl -> Sc1cccc(OC(Cl)Cl)c1 + Cl	-107.3	-104.9
Sc1cccc(OCc2ccccc2)c1 + ClCl -> Sc1cccc(OC(Cl)c2ccccc2)c1 + Cl	-128.7	-127.1
Sc1cccc(OCc2ccccc2)c1 + C -> COc1cccc(S)c1 + Cc1ccccc1	18.6	3.6
Sc1cccc(OCc2ccccc2)c1 + O[N+](=O)[O-] -> O=[N+]([O-])c1cccc(COc2cccc(S)c2)c1 + O	-126.6	-118.8
Sc1cccc(OCc2ccccc2)c1 + ClCl -> Sc1ccc(Cl)c(OCc2ccccc2)c1 + Cl	-115.2	-112.9
Sc1cccc(OCc2ccccc2)c1 + O[N+](=O)[O-] -> O=[N+]([O-])c1ccccc1COc1cccc(S)c1 + O	-120.1	-111.6
Sc1cccc(OCc2ccccc2)c1 + ClCl -> Sc1cccc(OCc2ccccc2)c1Cl + Cl	-114.3	-112.0
c1cc(OCC2CC2)cc(C2CC2)c1 + ClCl -> Clc1ccc(C2CC2)cc1OCC1CC1 + Cl	-116.7	-114.2
c1cc(OCC2CC2)cc(C2CC2)c1 + [H][H] -> CC(C)COc1cccc(C2CC2)c1	-160.4	-127.0
c1cc(OCC2CC2)cc(C2CC2)c1 + ClCl -> ClC1CC1c1cccc(OCC2CC2)c1 + Cl	-115.7	-113.8
c1cc(OCC2CC2)cc(C2CC2)c1 + [H][H] -> CC(C)c1cccc(OCC2CC2)c1	-153.1	-120.2
c1cc(OCC2CC2)cc(C2CC2)c1 + ClCl -> Clc1ccc(OCC2CC2)cc1C1CC1 + Cl	-120.2	-117.9
c1cc(OCC2CC2)cc(C2CC2)c1 + O[N+](=O)[O-] -> O=[N+]([O-])c1c(OCC2CC2)cccc1C1CC1 + O	-105.8	-100.7
c1cc(OCC2CC2)cc(C2CC2)c1 + ClCl -> ClC1(c2cccc(OCC3CC3)c2)CC1 + Cl	-118.8	-115.7
c1cc(OCC2CC2)cc(C2CC2)c1 + O[N+](=O)[O-] -> O=[N+]([O-])c1cc(OCC2CC2)cc(C2CC2)c1 + O	-132.4	-126.1
c1ccc(Cc2cccc(OCC3CC3)c2)cc1 + C -> CC1CC1 + COc1cccc(Cc2ccccc2)c1	23.9	14.2
c1ccc(Cc2cccc(OCC3CC3)c2)cc1 + O[N+](=O)[O-] -> O=[N+]([O-])c1ccc(Cc2cccc(OCC3CC3)c2)cc1 + O	-128.6	-120.2
c1ccc(Cc2cccc(OCC3CC3)c2)cc1 + ClCl -> ClC(c1ccccc1)c1cccc(OCC2CC2)c1 + Cl	-115.4	-112.4
c1ccc(Cc2cccc(OCC3CC3)c2)cc1 + O[N+](=O)[O-] -> O=[N+]([O-])c1cc(Cc2ccccc2)cc(OCC2CC2)c1 + O	-129.5	-122.4
c1ccc(Cc2cccc(OCC3CC3)c2)cc1 + ClCl -> Clc1ccc(OCC2CC2)cc1Cc1ccccc1 + Cl	-125.3	-122.5
c1ccc(Cc2cccc(OCC3CC3)c2)cc1 + C -> Cc1cccc(OCC2CC2)c1 + Cc1ccccc1	12.5	-4.8
c1ccc(Cc2cccc(OCC3CC3)c2)cc1 + [H][H] -> CC(C)COc1cccc(Cc2ccccc2)c1	-159.9	-126.5
c1ccc(Cc2cccc(OCC3CC3)c2)cc1 + ClCl -> Clc1ccccc1Cc1cccc(OCC2CC2)c1 + Cl	-124.7	-120.5
C#CCc1cccc(OP(=O)(O)O)c1 + O -> C#CCc1cccc(O)c1 + O=P(O)(O)O	-1.7	-7.3
C#CCc1cccc(OP(=O)(O)O)c1 + C -> C#C + CCc1cccc(OP(=O)(O)O)c1	24.5	23.3
C#CCc1cccc(OP(=O)(O)O)c1 + ClCl -> C#CC(Cl)c1cccc(OP(=O)(O)O)c1 + Cl	-106.8	-104.0
C#CCc1cccc(OP(=O)(O)O)c1 + ClCl -> C#CCc1cc(Cl)cc(OP(=O)(O)O)c1 + Cl	-118.3	-116.1
C#CCc1cccc(OP(=O)(O)O)c1 + O[N+](=O)[O-] -> C#CCc1cccc(OP(=O)(O)O)c1[N+](=O)[O-] + O	-113.3	-101.4
C#CCc1cccc(OP(=O)(O)O)c1 + C -> C#CC + Cc1cccc(OP(=O)(O)O)c1	3.2	-6.1
C#CCc1cccc(OP(=O)(O)O)c1 + O[N+](=O)[O-] -> C#CCc1cc(OP(=O)(O)O)ccc1[N+](=O)[O-] + O	-112.1	-104.6
C#CCc1cccc(OP(=O)(O)O)c1 + [H][H] -> C=CCc1cccc(OP(=O)(O)O)c1	-171.6	-134.4
CC#Cc1cccc(OP(=O)(O)O)c1 + ClCl -> O=P(O)(O)Oc1cccc(C#CCCl)c1 + Cl	-99.3	-94.9
CC#Cc1cccc(OP(=O)(O)O)c1 + ClCl -> CC#Cc1ccc(Cl)c(OP(=O)(O)O)c1 + Cl	-114.7	-110.9
CC#Cc1cccc(OP(=O)(O)O)c1 + O -> CC#Cc1cccc(O)c1 + O=P(O)(O)O	-4.5	-9.6
CC#Cc1cccc(OP(=O)(O)O)c1 + [H][H] -> CC=Cc1cccc(OP(=O)(O)O)c1	-164.1	-124.2
CC#Cc1cccc(OP(=O)(O)O)c1 + O[N+](=O)[O-] -> CC#Cc1cccc(OP(=O)(O)O)c1[N+](=O)[O-] + O	-110.8	-99.8
CC#Cc1cccc(OP(=O)(O)O)c1 + C -> C#Cc1cccc(OP(=O)(O)O)c1 + CC	31.3	32.2
CC#Cc1cccc(OP(=O)(O)O)c1 + O[N+](=O)[O-] -> CC#Cc1cc(OP(=O)(O)O)ccc1[N+](=O)[O-] + O	-107.7	-101.1
CC#Cc1cccc(OP(=O)(O)O)c1 + ClCl -> CC#Cc1cc(OP(=O)(O)O)ccc1Cl + Cl	-117.8	-115.3
CC(=O)Nc1cccc(OP(=O)(O)O)c1 + ClCl -> CC(=O)Nc1cccc(OP(=O)(O)O)c1Cl + Cl	-113.0	-114.7
CC(=O)Nc1cccc(OP(=O)(O)O)c1 + ClCl -> CC(=O)Nc1ccc(Cl)c(OP(=O)(O)O)c1 + Cl	-111.9	-109.8
CC(=O)Nc1cccc(OP(=O)(O)O)c1 + O[N+](=O)[O-] -> CC(=O)Nc1cc(OP(=O)(O)O)cc([N+](=O)[O-])c1 + O	-121.5	-115.4
CC(=O)Nc1cccc(OP(=O)(O)O)c1 + O -> CC(=O)O + Nc1cccc(OP(=O)(O)O)c1	7.9	-3.7
CC(=O)Nc1cccc(OP(=O)(O)O)c1 + ClCl -> O=C(CCl)Nc1cccc(OP(=O)(O)O)c1 + Cl	-108.9	-108.7
CC(=O)Nc1cccc(OP(=O)(O)O)c1 + O[N+](=O)[O-] -> CC(=O)Nc1cc(OP(=O)(O)O)ccc1[N+](=O)[O-] + O	-129.4	-121.3
CC(=O)Nc1cccc(OP(=O)(O)O)c1 + O -> CC(=O)Nc1cccc(O)c1 + O=P(O)(O)O	-3.1	-13.3
CC(=O)Nc1cccc(OP(=O)(O)O)c1 + C -> CC + O=CNc1cccc(OP(=O)(O)O)c1	39.3	33.3
CC(=O)Oc1cccc(OP(=O)(O)O)c1 + ClCl -> O=C(CCl)Oc1cccc(OP(=O)(O)O)c1 + Cl	-90.4	-90.7
CC(=O)Oc1cccc(OP(=O)(O)O)c1 + O[N+](=O)[O-] -> CC(=O)Oc1cc(OP(=O)(O)O)cc([N+](=O)[O-])c1 + O	-118.7	-112.8
CC(=O)Oc1cccc(OP(=O)(O)O)c1 + O -> CC(=O)O + O=P(O)(O)Oc1cccc(O)c1	-7.7	-17.5
CC(=O)Oc1cccc(OP(=O)(O)O)c1 + O[N+](=O)[O-] -> CC(=O)Oc1cc(OP(=O)(O)O)ccc1[N+](=O)[O-] + O	-106.2	-102.9
CC(=O)Oc1cccc(OP(=O)(O)O)c1 + C -> CC + O=COc1cccc(OP(=O)(O)O)c1	47.0	42.0
CC(=O)Oc1cccc(OP(=O)(O)O)c1 + ClCl -> CC(=O)Oc1cc(OP(=O)(O)O)ccc1Cl + Cl	-112.7	-114.0
CC(=O)Oc1cccc(OP(=O)(O)O)c1 + O -> CC(=O)Oc1cccc(O)c1 + O=P(O)(O)O	-0.8	-10.1
CC(=O)Oc1cccc(OP(=O)(O)O)c1 + ClCl -> CC(=O)Oc1ccc(Cl)c(OP(=O)(O)O)c1 + Cl	-109.5	-109.6